Conformers, computed (gas phase, atoms numbered as in the SMILES, hydrogens last, ±0.4 kJ/mol):

CC(=O)C(=O)CCC(=O)c1ccc(C#N)cc1:

conformer: shape | ΔE (kJ/mol)
- 1: C1-C2-C4-O5 -20°; C2-C4-C6-C7 -136°; C4-C6-C7-C8 61°; C6-C7-C8-O9 -6°; C7-C8-C10-C11 -176° | 0.0
- 2: C1-C2-C4-O5 -18°; C2-C4-C6-C7 -146°; C4-C6-C7-C8 62°; C6-C7-C8-O9 -4°; C7-C8-C10-C11 2° | 0.1
- 3: C1-C2-C4-O5 14°; C2-C4-C6-C7 155°; C4-C6-C7-C8 -64°; C6-C7-C8-O9 0°; C7-C8-C10-C11 -1° | 0.1
- 4: C1-C2-C4-O5 -12°; C2-C4-C6-C7 -166°; C4-C6-C7-C8 66°; C6-C7-C8-O9 3°; C7-C8-C10-C11 179° | 0.2
- 5: C1-C2-C4-O5 -28°; C2-C4-C6-C7 -38°; C4-C6-C7-C8 -46°; C6-C7-C8-O9 13°; C7-C8-C10-C11 173° | 3.4

CC(=O)C(=O)CCC(=O)c1ccc(F)cc1:

- 1: C1-C2-C4-O5 22°; C2-C4-C6-C7 134°; C4-C6-C7-C8 -60°; C6-C7-C8-O9 8°; C7-C8-C10-C11 -4° | 0.0
- 2: C1-C2-C4-O5 -25°; C2-C4-C6-C7 -129°; C4-C6-C7-C8 59°; C6-C7-C8-O9 -9°; C7-C8-C10-C11 5° | 0.0
- 3: C1-C2-C4-O5 -29°; C2-C4-C6-C7 -37°; C4-C6-C7-C8 -46°; C6-C7-C8-O9 12°; C7-C8-C10-C11 177° | 3.2
- 4: C1-C2-C4-O5 -29°; C2-C4-C6-C7 -39°; C4-C6-C7-C8 -46°; C6-C7-C8-O9 15°; C7-C8-C10-C11 -6° | 3.2
- 5: C1-C2-C4-O5 -1°; C2-C4-C6-C7 -180°; C4-C6-C7-C8 -179°; C6-C7-C8-O9 0°; C7-C8-C10-C11 -1° | 6.9

CC(=O)CC(=O)CCC(=O)Br:

- 1: C1-C2-C4-C5 83°; C2-C4-C5-O6 -104°; C4-C5-C7-C8 -156°; C5-C7-C8-C9 64°; C7-C8-C9-O10 -1° | 0.0
- 2: C1-C2-C4-C5 -167°; C2-C4-C5-O6 107°; C4-C5-C7-C8 -171°; C5-C7-C8-C9 69°; C7-C8-C9-O10 6° | 3.7
- 3: C1-C2-C4-C5 175°; C2-C4-C5-O6 -120°; C4-C5-C7-C8 142°; C5-C7-C8-C9 -65°; C7-C8-C9-O10 2° | 3.9
- 4: C1-C2-C4-C5 -92°; C2-C4-C5-O6 89°; C4-C5-C7-C8 171°; C5-C7-C8-C9 174°; C7-C8-C9-O10 -2° | 6.2
- 5: C1-C2-C4-C5 170°; C2-C4-C5-O6 -101°; C4-C5-C7-C8 -167°; C5-C7-C8-C9 -175°; C7-C8-C9-O10 3° | 7.4

CC(=O)CC(=O)CCC(=O)C#N:

- 1: C1-C2-C4-C5 -84°; C2-C4-C5-O6 104°; C4-C5-C7-C8 157°; C5-C7-C8-C9 -64°; C7-C8-C9-O10 0° | 0.0
- 2: C1-C2-C4-C5 163°; C2-C4-C5-O6 -104°; C4-C5-C7-C8 177°; C5-C7-C8-C9 -69°; C7-C8-C9-O10 -13° | 3.2
- 3: C1-C2-C4-C5 -172°; C2-C4-C5-O6 115°; C4-C5-C7-C8 -159°; C5-C7-C8-C9 66°; C7-C8-C9-O10 3° | 3.4
- 4: C1-C2-C4-C5 80°; C2-C4-C5-O6 -24°; C4-C5-C7-C8 165°; C5-C7-C8-C9 -66°; C7-C8-C9-O10 -7° | 5.4
- 5: C1-C2-C4-C5 93°; C2-C4-C5-O6 -89°; C4-C5-C7-C8 -170°; C5-C7-C8-C9 -175°; C7-C8-C9-O10 3° | 7.3

CC(=O)CC(=O)CCC(=O)C(F)F:

- 1: C1-C2-C4-C5 -84°; C2-C4-C5-O6 106°; C4-C5-C7-C8 155°; C5-C7-C8-C9 -64°; C7-C8-C9-O10 2° | 0.0
- 2: C1-C2-C4-C5 -173°; C2-C4-C5-O6 118°; C4-C5-C7-C8 -146°; C5-C7-C8-C9 64°; C7-C8-C9-O10 -2° | 4.4
- 3: C1-C2-C4-C5 168°; C2-C4-C5-O6 -102°; C4-C5-C7-C8 -175°; C5-C7-C8-C9 -63°; C7-C8-C9-O10 -40° | 5.5
- 4: C1-C2-C4-C5 79°; C2-C4-C5-O6 -21°; C4-C5-C7-C8 172°; C5-C7-C8-C9 -62°; C7-C8-C9-O10 -28° | 8.4
- 5: C1-C2-C4-C5 71°; C2-C4-C5-O6 -90°; C4-C5-C7-C8 -40°; C5-C7-C8-C9 -60°; C7-C8-C9-O10 -1° | 8.7

CC(=O)CC(=O)CCC(=O)CC#N:

- 1: C1-C2-C4-C5 92°; C2-C4-C5-O6 -88°; C4-C5-C7-C8 -173°; C5-C7-C8-C9 -64°; C7-C8-C9-O10 -36° | 0.0
- 2: C1-C2-C4-C5 -169°; C2-C4-C5-O6 101°; C4-C5-C7-C8 175°; C5-C7-C8-C9 63°; C7-C8-C9-O10 37° | 1.1
- 3: C1-C2-C4-C5 -78°; C2-C4-C5-O6 19°; C4-C5-C7-C8 -167°; C5-C7-C8-C9 62°; C7-C8-C9-O10 20° | 3.6
- 4: C1-C2-C4-C5 79°; C2-C4-C5-O6 -106°; C4-C5-C7-C8 -161°; C5-C7-C8-C9 59°; C7-C8-C9-O10 18° | 4.2
- 5: C1-C2-C4-C5 170°; C2-C4-C5-O6 -104°; C4-C5-C7-C8 -178°; C5-C7-C8-C9 -64°; C7-C8-C9-O10 -39° | 4.9